## Electron affinities of radicals (calculated, isolated molecules, 298.15 K, from a machine-learned potential, ±3 kJ/mol)

radical	anion	electron affinity (kJ/mol)
[NH]c1ccc(NC(=S)Nc2ccco2)cc1	[NH-]c1ccc(NC(=S)Nc2ccco2)cc1	225.2
Nc1ccc([N]C(=S)Nc2ccco2)cc1	Nc1ccc([N-]C(=S)Nc2ccco2)cc1	275.3
Nc1ccc(NC(=S)[N]c2ccco2)cc1	Nc1ccc(NC(=S)[N-]c2ccco2)cc1	270.2
O=CN(C[S])CCCO	O=CN(C[S-])CCCO	275.6
COc1ccc(C(=O)[C]2CC2)cc1	COc1ccc(C(=O)[C-]2CC2)cc1	182.5
[CH2]C(=O)CC(O)(O)Cc1ccc(C)cc1	[CH2-]C(=O)CC(O)(O)Cc1ccc(C)cc1	247.6
CC(=O)[CH]C(O)(O)Cc1ccc(C)cc1	CC(=O)[CH-]C(O)(O)Cc1ccc(C)cc1	249.7
CC(=O)CC([O])(O)Cc1ccc(C)cc1	CC(=O)CC([O-])(O)Cc1ccc(C)cc1	290.0